Calculated reaction enthalpies from bond strengths (isolated molecules, 298.15 K, bond dissociation enthalpies in kJ/mol, from a machine-learned potential, ±2 kJ/mol)

C=COCCN + OO → NCCOC=CO + O: ΔH -274.9 kJ/mol
  broken: C-H in C=COCCN 477.3, O-O in OO 209.5
  formed: C-O in NCCOC=CO 465.3, H-O in O 496.4

OB(O)CC(O)O + ClCl → Cl + OB(O)C(Cl)C(O)O: ΔH -114.2 kJ/mol
  broken: H-C in OB(O)CC(O)O 406.6, Cl-Cl in ClCl 242.0
  formed: H-Cl in Cl 431.1, C-Cl in OB(O)C(Cl)C(O)O 331.7